Conformers (computed, gas phase, atoms numbered as in the SMILES, hydrogens last, machine-learned potential, ±0.004 eV)

CN(C)/C=C/C=C\c1ccc([N+](=O)[O-])cc1:

conformer: shape, relative energy (eV)
1: C1-N2-C4-C5 154°; C4-C5-C6-C7 179°; C6-C7-C8-C9 145°; C10-C11-N12-O13 0°, 0.000
2: C1-N2-C4-C5 153°; C4-C5-C6-C7 -178°; C6-C7-C8-C9 36°; C10-C11-N12-O13 -1°, 0.000
3: C1-N2-C4-C5 -152°; C4-C5-C6-C7 180°; C6-C7-C8-C9 -38°; C10-C11-N12-O13 -180°, 0.001

CN(C)/C=C\C=C\c1ccc([N+](=O)[O-])cc1:

1: C1-N2-C4-C5 4°; C4-C5-C6-C7 180°; C6-C7-C8-C9 -173°; C10-C11-N12-O13 1°, 0.000
2: C1-N2-C4-C5 60°; C4-C5-C6-C7 -173°; C6-C7-C8-C9 11°; C10-C11-N12-O13 179°, 0.052
3: C1-N2-C4-C5 -52°; C4-C5-C6-C7 -19°; C6-C7-C8-C9 165°; C10-C11-N12-O13 179°, 0.134
4: C1-N2-C4-C5 -179°; C4-C5-C6-C7 -31°; C6-C7-C8-C9 -15°; C10-C11-N12-O13 -180°, 0.148

CN(C)/C=C\C=C/c1ccccc1:

1: C1-N2-C4-C5 -152°; C4-C5-C6-C7 -170°; C6-C7-C8-C9 35°, 0.000
2: C1-N2-C4-C5 25°; C4-C5-C6-C7 -174°; C6-C7-C8-C9 -148°, 0.033
3: C1-N2-C4-C5 -21°; C4-C5-C6-C7 177°; C6-C7-C8-C9 145°, 0.035
4: C1-N2-C4-C5 26°; C4-C5-C6-C7 41°; C6-C7-C8-C9 19°, 0.069

CN(C)/C=C\C=C\c1ccccc1:

1: C1-N2-C4-C5 -151°; C4-C5-C6-C7 -177°; C6-C7-C8-C9 6°, 0.000
2: C1-N2-C4-C5 -165°; C4-C5-C6-C7 -175°; C6-C7-C8-C9 -179°, 0.029
3: C1-N2-C4-C5 152°; C4-C5-C6-C7 -41°; C6-C7-C8-C9 163°, 0.147